## Proton affinities, calculated (isolated molecules, 298.15 K, machine-learned potential, ±1.9 kJ/mol)

### CS(=O)(=O)CCN=O

{"ion_formed": "CS(=O)(=[OH+])CCN=O", "atom": "O", "proton_affinity_kj_per_mol": 793}

### CSC(C)N=O

{"ion_formed": "C[SH+]C(C)N=O", "atom": "S", "proton_affinity_kj_per_mol": 810}

### CSCC(N=O)OC(C)=O

{"ion_formed": "C[SH+]CC(N=O)OC(C)=O", "atom": "S", "proton_affinity_kj_per_mol": 827}
{"ion_formed": "CSCC(N=O)OC(C)=[OH+]", "atom": "O", "proton_affinity_kj_per_mol": 808}

### CSCC(N=O)c1ccccc1

{"ion_formed": "C[SH+]CC(N=O)c1ccccc1", "atom": "S", "proton_affinity_kj_per_mol": 843}

### CSCCN=O

{"ion_formed": "C[SH+]CCN=O", "atom": "S", "proton_affinity_kj_per_mol": 823}

### N#CC(Cc1ccc(Cl)cc1)N=O

{"ion_formed": "[NH+]#CC(Cc1ccc(Cl)cc1)N=O", "atom": "N", "proton_affinity_kj_per_mol": 780}

### N#CCC(CBr)N=O

{"ion_formed": "[NH+]#CCC(CBr)N=O", "atom": "N", "proton_affinity_kj_per_mol": 785}